Tautomeric equilibria, computed (gas phase, 298.15 K, ±1.9 kJ/mol)

tautomer A,tautomer B,ΔH (A to B) (kJ/mol),ΔG (A to B) (kJ/mol),B at equilibrium (%)
NC(CC1CC1)C[N+](=O)[O-],NC(C=[N+]([O-])O)CC1CC1,52,52,<1